## Enthalpies of isomers, calculated (isolated molecules, 298.15 K)

### C7H15NO (±0.19 kcal/mol)

isomer,relative enthalpy (kcal/mol)
CN[C@H](O)[C@@H](C)C1CC1,0.5
CN[C@H](O)[C@H](C)C1CC1,0.0

### C13H12N2O (±0.7 kcal/mol)

isomer,relative enthalpy (kcal/mol)
CN(C)c1ccc(-c2ccc(C#N)cc2)o1,34.0
C=Cc1ccnc(-c2ccc(OC)cc2)n1,30.2
CC(=O)Nc1ccc(-c2ccncc2)cc1,0.0

### C9H9N3O4 (±0.3 kcal/mol)

isomer,relative enthalpy (kcal/mol)
COC(=O)NC(=O)c1cccc(/C=N\O)n1,2.3
COC(=O)NC(=O)c1cccc(/C=N/O)n1,0.0